**Isomers, calculated (gas phase, 298.15 K)**

C9H15NO2 (±0.9 kJ/mol)

isomer,ΔH relative to the lowest isomer listed (kJ/mol)
COC(=O)[C@@H]1CCC=C[C@H]1CN,0
COC(=O)[C@@H]1CCC=C[C@@H]1CN,8

C6H15BN2O5S (±1 kJ/mol)

isomer,ΔH relative to the lowest isomer listed (kJ/mol)
NS(=O)(=O)[C@@H]1CCN(B(O)O)[C@H]1CCO,0
NS(=O)(=O)[C@@H]1CCN(B(O)O)[C@@H]1CCO,19

C3H5NSi (±0.6 kJ/mol)

isomer,ΔH relative to the lowest isomer listed (kJ/mol)
N#C/C=C/[SiH3],0
N#C/C=C\[SiH3],4

C11H14N4O4S2 (±4 kJ/mol)

isomer,ΔH relative to the lowest isomer listed (kJ/mol)
CS(=O)(=O)c1[nH]nnc1CCc1ccccc1S(N)(=O)=O,0
CC(C)(c1nn[nH]c1S(=O)(=O)c1ccccc1)S(N)(=O)=O,26
C#C[C@@]1(S(=O)(=O)Nc2cncc(OC)n2)N[C@@H](OC)CS1,196

C11H12N2O3 (±3 kJ/mol)

isomer,ΔH relative to the lowest isomer listed (kJ/mol)
CC(=O)Nc1cccc(C(=O)CC(N)=O)c1,0
N#C[C@@](O)(CCC(=O)O)c1ccc(N)cc1,70
O=C(O)[C@@H]1CC[C@H](C(=O)c2cccnn2)C1,160
COC(=O)C[C@@](N)(C#N)Oc1ccccc1,162
O=C(NCC1CC1)c1cccc([N+](=O)[O-])c1,411
C=CCN(C=O)Cc1ccc([N+](=O)[O-])cc1,421

C15H23F3N2O3 (±1.4 kJ/mol)

isomer,ΔH relative to the lowest isomer listed (kJ/mol)
NC(=O)[C@@H]1NC[C@H]2CCCOCC[C@@H]2[C@@H]2OCC[C@]12C(F)(F)F,0
NC(=O)[C@@H]1NC[C@H]2CCCOCC[C@@H]2[C@@H]2OCC[C@@]12C(F)(F)F,5
NC(=O)[C@@H]1NC[C@@H]2CCCOCC[C@H]2[C@H]2OCC[C@]21C(F)(F)F,10
NC(=O)[C@@H]1NC[C@@H]2CCCOCC[C@@H]2[C@@H]2OCC[C@@]12C(F)(F)F,28

C5H8O2S (±0.8 kJ/mol)

isomer,ΔH relative to the lowest isomer listed (kJ/mol)
C/C=C/C(=O)OCS,0
C/C=C\C(=O)OCS,8

C6H2F6N2 (±3 kJ/mol)

isomer,ΔH relative to the lowest isomer listed (kJ/mol)
FC(F)(F)c1ccnc(C(F)(F)F)n1,0
FC(F)(F)c1cnc(C(F)(F)F)nc1,1
FC(F)(F)c1cnc(C(F)(F)F)cn1,14